Bonds broken and formed, calculated (isolated molecules, 298.15 K, bond dissociation enthalpies in kJ/mol, ±2 kJ/mol):

CC(C)CC(=O)C=CCS + S (hydrogen sulfide) → SC=CCS + CC(C)CC=O; broken C-C in CC(C)CC(=O)C=CCS 403.5, S-H in S (hydrogen sulfide) 380.5; formed C-S in SC=CCS 363.2, C-H in CC(C)CC=O 372.3; ΔH 784.0 - 735.5 = 48.5 kJ/mol

CC(C)CC=CC(=O)CC=O + Br (hydrogen bromide) → CBr (bromomethane) + CCCC=CC(=O)CC=O; broken C-C in CC(C)CC=CC(=O)CC=O 372.6, Br-H in Br (hydrogen bromide) 364.7; formed C-Br in CBr (bromomethane) 293.5, C-H in CCCC=CC(=O)CC=O 414.3; ΔH 737.3 - 707.8 = 29.5 kJ/mol

CC(C)CC=CC(=O)CCO + S (hydrogen sulfide) → O=C(S)CCO + C=CCC(C)C; broken C-C in CC(C)CC=CC(=O)CCO 411.8, S-H in S (hydrogen sulfide) 380.5; formed C-S in O=C(S)CCO 314.1, C-H in C=CCC(C)C 464.9; ΔH 792.3 - 779.0 = 13.3 kJ/mol

CC(C)CC=CC(=O)CF + OO (hydrogen peroxide) → OCF + CC(C)CC=CC(=O)O; broken C-C in CC(C)CC=CC(=O)CF 344.2, O-O in OO (hydrogen peroxide) 209.5; formed C-O in OCF 431.5, C-O in CC(C)CC=CC(=O)O 454.1; ΔH 553.7 - 885.6 = -331.9 kJ/mol